**Computed reaction energies (isolated molecules, 298.15 K, from a machine-learned potential, ±0.8 kcal/mol)**

reaction: type | reaction enthalpy (kcal/mol)
CC(C)c1cccc(C(=O)OCC=O)c1 + methane, C = propane, CCC + Cc1cccc(C(=O)OCC=O)c1: exchange of groups with methane | 3.9
c1ccc(CC2CCCC2C2CC2)cc1 + nitric acid, O[N+](=O)[O-] = O=[N+]([O-])c1cccc(CC2CCCC2C2CC2)c1 + water, O: nitration of the aromatic ring with nitric acid | -31.1
CC(=O)OOC(C)=O + chlorine, ClCl = CC(=O)OOC(=O)CCl + hydrogen chloride, Cl: chlorination of a saturated carbon | -21.6